## Effects of one substituent, computed (isolated molecules, 298.15 K, ±2 kJ/mol)

### Bond dissociation enthalpy

substituent: molecule | product | bond dissociation enthalpy (kJ/mol)
tert-butyl: CC(C)(C)CNCC=O | CC(C)(C)CN[CH]C=O + [H] | 301
isopropyl: CC(C)CNCC=O | CC(C)CN[CH]C=O + [H] | 303
formyl: O=CCNCC=O | O=C[CH]NCC=O + [H] | 307
vinyl: C=CCNCC=O | C=CCN[CH]C=O + [H] | 308
hydroxymethyl: O=CCNCCO | O=C[CH]NCCO + [H] | 308
phenyl: O=CCNCc1ccccc1 | O=C[CH]NCc1ccccc1 + [H] | 311
trifluoromethyl: O=CCNCC(F)(F)F | O=C[CH]NCC(F)(F)F + [H] | 314
acetyl: CC(=O)CNCC=O | CC(=O)CN[CH]C=O + [H] | 315
mercapto: O=CCNCS | O=C[CH]NCS + [H] | 315
fluoro: O=CCNCF | O=C[CH]NCF + [H] | 325
bromo: O=CCNCBr | O=C[CH]NCBr + [H] | 328
acetoxy: CC(=O)OCNCC=O | CC(=O)OCN[CH]C=O + [H] | 328

dimethylamino: CN(C)c1cccc(NC(=O)CCl)c1 | CN(C)c1c[c]cc(NC(=O)CCl)c1 + [H] | 471
aminomethyl: NCc1cccc(NC(=O)CCl)c1 | NCc1c[c]cc(NC(=O)CCl)c1 + [H] | 471
methyl: Cc1cccc(NC(=O)CCl)c1 | Cc1c[c]cc(NC(=O)CCl)c1 + [H] | 472
hydroxymethyl: O=C(CCl)Nc1cccc(CO)c1 | O=C(CCl)Nc1c[c]cc(CO)c1 + [H] | 472
ethyl: CCc1cccc(NC(=O)CCl)c1 | CCc1c[c]cc(NC(=O)CCl)c1 + [H] | 472
amino: Nc1cccc(NC(=O)CCl)c1 | Nc1c[c]cc(NC(=O)CCl)c1 + [H] | 472
acetamido: CC(=O)Nc1cccc(NC(=O)CCl)c1 | CC(=O)Nc1c[c]cc(NC(=O)CCl)c1 + [H] | 472
acetyl: CC(=O)c1cccc(NC(=O)CCl)c1 | CC(=O)c1c[c]cc(NC(=O)CCl)c1 + [H] | 473
vinyl: C=Cc1cccc(NC(=O)CCl)c1 | C=Cc1c[c]cc(NC(=O)CCl)c1 + [H] | 473
carboxy: O=C(CCl)Nc1cccc(C(=O)O)c1 | O=C(CCl)Nc1c[c]cc(C(=O)O)c1 + [H] | 473
carbamoyl: NC(=O)c1cccc(NC(=O)CCl)c1 | NC(=O)c1c[c]cc(NC(=O)CCl)c1 + [H] | 473
trifluoromethyl: O=C(CCl)Nc1cccc(C(F)(F)F)c1 | O=C(CCl)Nc1c[c]cc(C(F)(F)F)c1 + [H] | 474

### Proton affinity

substituent: molecule | product | proton affinity (kJ/mol)
chloro: C=CC(=N)CCl | C=CC(=[NH2+])CCl | 922
chloromethyl: C=CC(=N)CCCl | C=CC(=[NH2+])CCCl | 934
acetoxy: C=CC(=N)COC(C)=O | C=CC(=[NH2+])COC(C)=O | 940
H: C=CC(C)=N | C=CC(C)=[NH2+] | 942
4-(trifluoromethyl)phenyl: C=CC(=N)Cc1ccc(C(F)(F)F)cc1 | C=CC(=[NH2+])Cc1ccc(C(F)(F)F)cc1 | 945
methylthio: C=CC(=N)CSC | C=CC(=[NH2+])CSC | 950
2-thienyl: C=CC(=N)Cc1cccs1 | C=CC(=[NH2+])Cc1cccs1 | 958
isopropenyl: C=CC(=N)CC(=C)C | C=CC(=[NH2+])CC(=C)C | 958
acetyl: C=CC(=N)CC(C)=O | C=CC(=[NH2+])CC(C)=O | 960